## Enthalpies of homolysis, calculated (isolated molecules, 298.15 K, some bonds left out, ±0.5 kcal/mol)

### c1ccc(C2CCN2)cc1

| bond | radicals formed | enthalpy of homolysis (kcal/mol) |
| --- | --- | --- |
| C-H | c1ccc([C]2CCN2)cc1 + hydrogen atom, [H] | 81.7 |
| C-H | [CH]1CC(c2ccccc2)N1 + hydrogen atom, [H] | 94.4 |
| N-H | c1ccc(C2CC[N]2)cc1 + hydrogen atom, [H] | 95.2 |
| C-C | phenyl radical, [c]1ccccc1 + [CH]1CCN1 | 100.7 |
| C-H | [CH]1CNC1c1ccccc1 + hydrogen atom, [H] | 102.2 |
| C-H | [c]1cccc(C2CCN2)c1 + hydrogen atom, [H] | 112.3 |
| C-H | [c]1ccccc1C1CCN1 + hydrogen atom, [H] | 112.4 |
| C-H | [c]1ccc(C2CCN2)cc1 + hydrogen atom, [H] | 112.8 |

### C=CC(C=O)CO

| bond | radicals formed | enthalpy of homolysis (kcal/mol) |
| --- | --- | --- |
| C-C | C=C[CH]C=O + [CH2]O | 67.8 |
| C-C | C=C[CH]CO + formyl radical, [CH]=O | 70.8 |
| C-H | C=C[C](C=O)CO + hydrogen atom, [H] | 78.7 |
| C-H | C=CC([C]=O)CO + hydrogen atom, [H] | 90.7 |
| C-C | vinyl radical, [CH]=C + O=C[CH]CO | 91.8 |
| C-H | C=CC([CH]O)C=O + hydrogen atom, [H] | 95.2 |
| C-O | [CH2]C(C=C)C=O + hydroxyl radical, [OH] | 96.1 |
| O-H | C=CC(C=O)C[O] + hydrogen atom, [H] | 107.9 |
| C-H | C=[C]C(C=O)CO + hydrogen atom, [H] | 108.7 |
| C-H | [CH]=CC(C=O)CO + hydrogen atom, [H] | 110.9 |

### CC(=O)C(=O)CC(=O)O

| bond | radicals formed | enthalpy of homolysis (kcal/mol) |
| --- | --- | --- |
| C-C | acetyl radical, C[C]=O + O=[C]CC(=O)O | 75.3 |
| C-C | CC(=O)[C]=O + [CH2]C(=O)O | 78.8 |
| C-C | [CH2]C(=O)C(C)=O + O=[C]O | 84.2 |
| C-C | methyl radical, [CH3] + O=[C]C(=O)CC(=O)O | 84.5 |
| C-H | CC(=O)C(=O)[CH]C(=O)O + hydrogen atom, [H] | 92.9 |
| C-H | [CH2]C(=O)C(=O)CC(=O)O + hydrogen atom, [H] | 95.5 |
| C-O | CC(=O)C(=O)C[C]=O + hydroxyl radical, [OH] | 109.7 |
| O-H | CC(=O)C(=O)CC([O])=O + hydrogen atom, [H] | 111.4 |

### CC(=O)Cc1ccc(-c2ccc(N)cc2)[nH]1

| bond | radicals formed | enthalpy of homolysis (kcal/mol) |
| --- | --- | --- |
| C-C | acetyl radical, C[C]=O + [CH2]c1ccc(-c2ccc(N)cc2)[nH]1 | 68.4 |
| C-H | CC(=O)[CH]c1ccc(-c2ccc(N)cc2)[nH]1 + hydrogen atom, [H] | 71.1 |
| N-H | CC(=O)CC1=CC=C(c2ccc(N)cc2)[N]1 + hydrogen atom, [H] | 84.2 |
| C-C | methyl radical, [CH3] + Nc1ccc(-c2ccc(C[C]=O)[nH]2)cc1 | 85.3 |
| N-H | CC(=O)Cc1ccc(-c2ccc([NH])cc2)[nH]1 + hydrogen atom, [H] | 87.2 |
| C-H | [CH2]C(=O)Cc1ccc(-c2ccc(N)cc2)[nH]1 + hydrogen atom, [H] | 96.1 |
| C-N | CC(=O)Cc1ccc(-c2cc[c]cc2)[nH]1 + amino radical, [NH2] | 104.2 |
| C-C | [CH2]C(C)=O + Nc1ccc(-c2cc[c][nH]2)cc1 | 106.3 |
| C-H | CC(=O)Cc1ccc(-c2[c]cc(N)cc2)[nH]1 + hydrogen atom, [H] | 111.7 |
| C-H | CC(=O)Cc1ccc(-c2c[c]c(N)cc2)[nH]1 + hydrogen atom, [H] | 113.1 |
| C-H | CC(=O)Cc1c[c]c(-c2ccc(N)cc2)[nH]1 + hydrogen atom, [H] | 119.1 |
| C-H | CC(=O)Cc1[c]cc(-c2ccc(N)cc2)[nH]1 + hydrogen atom, [H] | 119.2 |
| C-C | CC(=O)Cc1cc[c][nH]1 + Nc1cc[c]cc1 | 127.2 |

### C#CC(Br)(Oc1nn[nH]n1)[Si](C)(C)c1nnno1

| bond | radicals formed | enthalpy of homolysis (kcal/mol) |
| --- | --- | --- |
| C-O | C#C[C](Br)[Si](C)(C)c1nnno1 + [O]c1nn[nH]n1 | 50.5 |
| C-Br | C#C[C](Oc1nn[nH]n1)[Si](C)(C)c1nnno1 + bromine atom, [Br] | 51.4 |
| C-Si | C#C[C](Br)Oc1nn[nH]n1 + C[Si](C)c1nnno1 | 78.5 |
| C-Si | C#CC(Br)(Oc1nn[nH]n1)[Si](C)c1nnno1 + methyl radical, [CH3] | 95.2 |
| C-O | C#CC([O])(Br)[Si](C)(C)c1nnno1 + [c]1nn[nH]n1 | 96.3 |
| C-H | C#CC(Br)(Oc1nn[nH]n1)[Si]([CH2])(C)c1nnno1 + hydrogen atom, [H] | 102.2 |
| N-H | C#CC(Br)(OC1=N[N]N=N1)[Si](C)(C)c1nnno1 + hydrogen atom, [H] | 104.9 |
| C-C | [C]#C + C[Si](C)([C](Br)Oc1nn[nH]n1)c1nnno1 | 113.9 |
| C-H | [C]#CC(Br)(Oc1nn[nH]n1)[Si](C)(C)c1nnno1 + hydrogen atom, [H] | 132.8 |

### CC(C)(C)CCN=O

| bond | radicals formed | enthalpy of homolysis (kcal/mol) |
| --- | --- | --- |
| C-N | [CH2]CC(C)(C)C + [N]=O | 39.4 |
| C-C | [CH2]C(C)(C)C + [CH2]N=O | 59.8 |
| C-H | CC(C)(C)C[CH]N=O + hydrogen atom, [H] | 67.4 |
| C-C | tert-butyl radical, C[C](C)C + [CH2]CN=O | 84.8 |
| C-C | methyl radical, [CH3] + C[C](C)CCN=O | 86.7 |
| C-H | CC(C)(C)[CH]CN=O + hydrogen atom, [H] | 97.8 |
| C-H | [CH2]C(C)(C)CCN=O + hydrogen atom, [H] | 101.8 |

### C=CC=C(Cl)C(=O)c1ccc(F)cc1

| bond | radicals formed | enthalpy of homolysis (kcal/mol) |
| --- | --- | --- |
| C-Cl | C=CC=[C]C(=O)c1ccc(F)cc1 + chlorine atom, [Cl] | 91.3 |
| C-C | C=CC=[C]Cl + O=[C]c1ccc(F)cc1 | 92.6 |
| C-C | C=CC=C(Cl)[C]=O + Fc1cc[c]cc1 | 96.3 |
| C-H | C=[C]C=C(Cl)C(=O)c1ccc(F)cc1 + hydrogen atom, [H] | 96.6 |
| C-H | C=C[C]=C(Cl)C(=O)c1ccc(F)cc1 + hydrogen atom, [H] | 103.1 |
| C-H | C=CC=C(Cl)C(=O)c1[c]cc(F)cc1 + hydrogen atom, [H] | 112.3 |
| C-H | [CH]=CC=C(Cl)C(=O)c1ccc(F)cc1 + hydrogen atom, [H] | 112.3 |
| C-H | C=CC=C(Cl)C(=O)c1c[c]c(F)cc1 + hydrogen atom, [H] | 115.4 |
| C-C | vinyl radical, [CH]=C + [CH]=C(Cl)C(=O)c1ccc(F)cc1 | 117.6 |
| C-F | C=CC=C(Cl)C(=O)c1cc[c]cc1 + fluorine atom, [F] | 126.7 |

### CCc1cccc(C(=O)NCOC)c1

| bond | radicals formed | enthalpy of homolysis (kcal/mol) |
| --- | --- | --- |
| C-C | methyl radical, [CH3] + [CH2]c1cccc(C(=O)NCOC)c1 | 77.9 |
| C-O | [CH2]NC(=O)c1cccc(CC)c1 + methoxy radical, C[O] | 82.2 |
| C-O | CCc1cccc(C(=O)NC[O])c1 + methyl radical, [CH3] | 84.5 |
| C-H | C[CH]c1cccc(C(=O)NCOC)c1 + hydrogen atom, [H] | 87.5 |
| C-H | CCc1cccc(C(=O)N[CH]OC)c1 + hydrogen atom, [H] | 94.2 |
| C-N | CCc1cccc(C([NH])=O)c1 + [CH2]OC | 94.6 |
| C-N | CCc1cccc([C]=O)c1 + COC[NH] | 96.6 |
| C-H | [CH2]OCNC(=O)c1cccc(CC)c1 + hydrogen atom, [H] | 96.9 |
| C-C | CCc1c[c]ccc1 + COCN[C]=O | 101.0 |
| C-H | [CH2]Cc1cccc(C(=O)NCOC)c1 + hydrogen atom, [H] | 101.9 |
| C-C | ethyl radical, [CH2]C + COCNC(=O)c1c[c]ccc1 | 102.6 |
| N-H | CCc1cccc(C(=O)[N]COC)c1 + hydrogen atom, [H] | 107.2 |
| C-H | CCc1[c]c(C(=O)NCOC)ccc1 + hydrogen atom, [H] | 110.5 |
| C-H | CCc1cc[c]c(C(=O)NCOC)c1 + hydrogen atom, [H] | 110.8 |
| C-H | CCc1c[c]cc(C(=O)NCOC)c1 + hydrogen atom, [H] | 112.7 |
| C-H | CCc1[c]ccc(C(=O)NCOC)c1 + hydrogen atom, [H] | 112.8 |